Calculated geometry (gas phase, Å, at the energy minimum)

50
C13H27FN4O2S2Si
C -2.706 -1.055 1.529
H -2.413 4.306 -0.968
C 0.763 4.429 -0.293
C 0.434 1.480 -0.814
Si -0.460 3.025 -0.156
H 0.735 -1.268 -0.590
C 1.044 -3.360 1.993
F 2.661 -0.909 0.181
H 0.326 5.363 0.063
N -1.594 0.030 -0.344
O -0.382 -0.428 1.526
S -0.706 -2.248 -2.179
C -0.490 0.331 -1.260
H -2.440 -0.267 -0.801
H 1.211 0.864 0.999
C 2.681 0.436 -0.310
C 0.266 -3.673 0.745
N 1.537 1.166 0.090
H 1.652 4.223 0.302
H -1.841 -1.539 3.285
H -2.027 -2.798 2.272
S 1.691 -0.673 -2.710
H 1.877 -3.150 -0.390
H 2.880 1.380 -2.207
H 2.119 -3.403 1.837
H 3.869 -0.067 -1.993
H 1.076 4.582 -1.327
C 0.329 -3.689 -1.698
H -0.967 0.659 -2.186
H -2.686 2.578 -1.169
H -1.318 3.810 2.006
H -1.829 2.146 1.727
H 0.753 -4.061 2.771
C 2.890 0.369 -1.804
H 3.571 0.838 0.176
C 0.329 -0.928 -1.537
H -3.310 -0.207 1.867
H -3.280 -1.566 0.755
H -0.363 -4.527 -1.695
C -0.996 2.840 1.622
O -0.916 -3.978 0.758
H 0.773 -2.352 2.307
C -1.437 -0.476 0.909
H 0.883 1.850 -1.741
N -2.483 -1.964 2.627
N 0.968 -3.583 -0.423
H -1.645 3.450 -2.300
H -0.183 2.486 2.256
H 1.094 -3.832 -2.455
C -1.937 3.366 -1.251
SMILES: CC(=O)NCS[C@H]1SC[C@H](F)N[C@H]([Si](C)(C)C)[C@@H]1NC(=O)CN

31
C13H14O4
C -2.542 1.061 2.414
H 1.771 -2.241 -3.029
H -1.830 -0.967 2.230
C 0.583 1.332 -1.946
H -1.726 3.570 0.308
C -1.061 0.276 0.677
C -1.816 0.031 1.819
C 1.065 -0.055 -1.998
H 2.636 -2.912 -0.855
H -4.031 -0.277 4.960
C -1.008 1.551 0.106
C 3.701 -1.673 -2.314
C 2.515 -1.470 -3.212
H -3.071 3.131 2.330
C 3.598 -2.488 -1.109
H 0.987 1.946 -2.739
C -2.504 2.342 1.859
H -0.408 2.990 -1.321
C -1.749 2.573 0.729
H -0.510 -0.530 0.224
O -3.308 0.920 3.522
O 4.197 -3.009 -2.304
H 2.824 -1.491 -4.254
C -0.256 1.942 -1.081
C -3.368 -0.369 4.107
H 4.290 -2.323 -0.295
H -3.774 -1.100 3.407
H 4.465 -0.906 -2.366
H -2.382 -0.694 4.443
O 0.764 -0.990 -1.293
O 1.948 -0.169 -3.019
SMILES: COc1ccc(/C=C\C(=O)OC[C@H]2CO2)cc1

9
C3H2N2O2
N -1.904 -0.757 -0.151
C -0.557 -1.018 -0.082
N -2.115 0.481 -0.106
H 1.675 1.653 0.173
C 1.483 0.572 0.116
H -0.154 -2.012 -0.102
C 0.066 0.183 0.012
O -0.860 1.146 0.001
O 2.367 -0.248 0.139
SMILES: O=Cc1cnno1

25
C11H14
H -3.541 -0.685 -1.399
H 1.757 -1.538 -1.140
H 3.554 -2.264 2.679
H 0.695 0.653 -1.522
H -2.598 2.426 -2.582
C 1.276 -0.110 0.386
C -1.079 0.168 -0.403
H -0.818 2.330 -2.108
H -3.837 0.409 -0.061
H -4.201 0.926 -1.714
H -1.088 -0.888 -0.693
C -3.502 0.364 -1.099
H -1.401 0.179 0.644
H 1.007 1.133 2.112
H 0.373 1.740 -0.179
C -1.820 1.938 -2.011
C 0.351 0.693 -0.487
H 3.202 -2.909 0.315
C 2.918 -1.666 2.042
C 1.904 -1.254 -0.105
C 2.719 -2.028 0.714
H 2.451 -0.235 3.572
C -2.105 0.898 -1.225
C 2.299 -0.526 2.542
C 1.485 0.244 1.719
SMILES: C=C(C)CCc1ccccc1